## Geometry, calculated (gas phase, Å, at the energy minimum)

25
C7H14N2O2
H -1.2300 -0.1985 2.8571
H 2.1566 0.3956 -1.5713
H -1.8402 0.6242 -2.8865
C -0.7102 -1.8348 0.0049
O 2.4124 -0.3973 1.3619
H 0.1993 -0.8268 2.4041
H 1.8604 -1.2206 -0.9044
H -1.4394 -2.5011 1.8984
C -1.3920 1.4287 -2.3080
H 1.9338 2.0374 1.8214
O -0.0437 1.1121 -1.9692
H -1.1932 -2.6977 -0.4553
H 0.3366 -2.0980 0.1902
C 1.9001 0.3351 0.5439
H -2.4083 -1.2307 1.1456
H -1.9840 1.5799 -1.4078
H 0.4845 1.8874 0.8022
C 1.5705 -0.1754 -0.8511
C -1.3879 -1.5603 1.3394
N -0.8780 -0.7041 -0.8831
H 1.9974 2.4226 0.0761
C 0.1155 0.0067 -1.2055
H -1.3363 2.3402 -2.8936
N -0.6914 -0.4946 2.0551
C 1.5675 1.7699 0.8354

Structure: CO/C(CC(C)=O)=N/CCN

20
C8H9NO2
H -0.9987 -2.9318 0.3849
C 1.3559 1.8760 0.2412
H 2.5142 -0.5128 0.7755
H -3.3300 -0.8125 0.7614
C 0.8363 -1.8486 0.6169
H 1.4181 -2.7336 0.8316
O 2.9445 1.7688 -1.4588
C -0.6657 0.4108 0.0512
C 1.4529 -0.6044 0.5893
N 1.8185 2.1353 -1.1652
H 0.6659 2.6795 0.4758
H -1.2413 1.2981 -0.1825
C -1.2961 -0.8314 0.0787
O 1.0225 2.6649 -1.9239
C -2.7734 -0.9453 -0.1669
H 2.2466 1.9245 0.8583
C -0.5262 -1.9585 0.3643
H -3.0289 -1.9233 -0.5699
H -3.1128 -0.1861 -0.8687
C 0.6976 0.5304 0.3070

Structure: Cc1cccc(C[N+](=O)[O-])c1

23
C8H12N2O
C 2.1818 1.3575 -2.1778
N 0.0915 0.2755 -0.9980
C -1.5807 0.3720 0.8415
C -1.0749 -0.3344 -0.3902
C 1.2331 -0.0787 -0.5911
H 0.8693 -0.9478 1.3342
H -1.8734 -0.3282 -1.1345
N 1.3985 -3.5395 -0.3604
H -3.6492 -0.1605 0.6713
H -2.7068 -1.2619 1.6591
C -2.8430 -0.2093 1.4047
H 3.1819 1.6436 -2.4821
H 2.5724 -0.8829 0.8601
O 2.3645 0.4282 -1.1075
C 1.4819 -2.4520 0.0222
H -1.3674 1.8940 2.2736
C -0.9652 1.4204 1.3889
H -3.1579 0.3238 2.2985
H -0.0668 1.8374 0.9581
H -0.9128 -1.3905 -0.1406
H 1.6157 2.2208 -1.8370
C 1.5632 -1.0742 0.5042
H 1.6443 0.8868 -2.9971

Structure: C=C(C)C/N=C(\CC#N)OC